Distorted molecules, calculated forces (eV/Å, ±0.009) and positions (Å). Atoms in the order of the SMILES, hydrogens last

**C#Cc1cc(-c2ccccc2)[nH]n1**

Energy above the relaxed shape: 1.58 eV

{"atoms": ["C", "C", "C", "C", "C", "C", "C", "C", "C", "C", "C", "N", "N", "H", "H", "H", "H", "H", "H", "H", "H"],
 "forces": [[0.27, -0.53, 0.3], [0.99, -3.08, 3.29], [1.25, 2.94, -9.62], [-1.71, 1.23, 2.63], [0.13, 0.2, -0.67], [0.01, -0.12, 0.17], [-0.04, 0.05, 0.0], [0.02, -0.03, 0.01], [-0.04, 0.04, 0.0], [0.02, -0.05, 0.0], [-0.01, 0.03, -0.03], [0.12, -1.12, 1.71], [-0.73, -0.15, 2.46], [0.07, -0.05, -0.1], [-0.42, 0.61, -0.03], [0.0, 0.01, 0.0], [0.0, 0.0, 0.0], [0.01, -0.01, 0.0], [0.0, 0.0, 0.0], [0.01, 0.01, 0.0], [0.04, 0.03, -0.11]],
 "positions": [[2.08, -4.3, 2.42], [1.74, -3.43, 1.66], [1.24, -2.38, 1.05], [0.47, -1.29, 1.12], [0.38, -0.55, -0.04], [-0.33, 0.68, -0.36], [-1.53, 0.98, 0.29], [-2.22, 2.15, 0.0], [-1.72, 3.04, -0.96], [-0.53, 2.75, -1.61], [0.17, 1.58, -1.31], [1.14, -1.21, -0.95], [1.72, -2.32, -0.48], [2.39, -5.07, 3.07], [0.03, -1.07, 2.07], [-1.94, 0.28, 1.01], [-3.15, 2.37, 0.5], [-2.26, 3.95, -1.18], [-0.13, 3.44, -2.34], [1.11, 1.38, -1.79], [1.25, -0.99, -1.92]]}

**C#C/C=C\O[C@@H](C=C)C(F)(F)F**

Energy above the relaxed shape: 0.89 eV

{"atoms": ["C", "C", "C", "C", "O", "C", "C", "C", "C", "F", "F", "F", "H", "H", "H", "H", "H", "H", "H"],
 "forces": [[-2.12, 0.97, -3.93], [1.76, -0.77, 4.14], [-1.14, -2.37, 1.19], [1.99, -0.4, 3.18], [-0.29, 1.03, -2.01], [0.39, 0.2, 1.21], [2.66, 1.86, -0.66], [-2.44, -1.36, 4.12], [-0.84, -2.33, -1.82], [-0.25, 0.49, 0.5], [-0.4, 0.51, 0.14], [1.33, 1.16, 0.79], [0.03, 0.05, -0.47], [0.69, 1.65, -1.3], [-1.32, -0.17, -1.34], [0.0, -0.12, -0.15], [-1.92, -1.22, -0.39], [-0.59, -0.17, -0.78], [2.46, 1.0, -2.44]],
 "positions": [[-2.91, -1.3, -1.97], [-2.45, -1.56, -0.93], [-1.89, -1.78, 0.34], [-0.81, -1.16, 0.77], [-0.14, -0.26, 0.08], [0.98, 0.37, 0.59], [1.91, 0.76, -0.49], [1.75, 0.58, -1.82], [0.58, 1.6, 1.47], [-0.06, 2.48, 0.72], [-0.21, 1.15, 2.45], [1.63, 2.11, 2.0], [-3.48, -1.03, -2.81], [-2.31, -2.62, 1.03], [-0.28, -1.35, 1.78], [1.5, -0.28, 1.31], [2.86, 1.34, -0.15], [0.89, 0.0, -2.06], [2.47, 0.78, -2.47]]}

**C=C[C@@H](OC)O/C=C\SC**

Energy above the relaxed shape: 1.68 eV

{"atoms": ["C", "C", "C", "O", "C", "O", "C", "C", "S", "C", "H", "H", "H", "H", "H", "H", "H", "H", "H", "H", "H", "H"],
 "forces": [[-0.43, -3.15, -1.9], [-2.67, -0.07, -3.24], [-0.94, -1.52, 1.49], [1.3, 2.15, 1.69], [-0.25, 5.43, 2.45], [3.15, 0.01, -2.65], [-0.77, -2.36, 1.04], [-1.79, 1.0, 1.06], [0.78, -0.85, -0.33], [0.33, -8.91, -0.7], [0.41, 1.42, 0.91], [0.71, -0.12, 0.93], [0.74, 2.11, 2.08], [-0.27, 0.2, -0.47], [-1.37, -3.63, -2.62], [1.71, -0.96, -0.95], [-0.53, -0.72, 0.88], [-0.18, 1.16, -0.09], [0.6, 0.36, -0.45], [-0.01, 0.53, -0.56], [-2.05, 6.27, 0.54], [1.52, 1.65, 0.88]],
 "positions": [[2.87, -1.92, 0.13], [2.49, -0.67, 0.17], [1.51, -0.09, -0.9], [1.0, -1.17, -1.75], [0.25, -0.64, -2.81], [0.39, 0.64, -0.17], [-0.36, -0.14, 0.56], [-1.37, 0.38, 1.24], [-1.75, 2.16, 1.2], [-3.23, 2.22, 2.2], [2.53, -2.66, -0.66], [3.49, -2.37, 0.85], [2.73, -0.1, 0.96], [2.01, 0.69, -1.45], [-0.03, -1.37, -3.4], [-0.7, -0.08, -2.38], [0.84, 0.1, -3.44], [-0.14, -1.24, 0.59], [-2.05, -0.24, 1.85], [-3.05, 1.75, 3.19], [-3.53, 3.12, 2.3], [-4.06, 1.54, 1.71]]}

**CN(C)[C@@H]1O[C@@H]1Cc1ccccc1**

Energy above the relaxed shape: 0.15 eV

{"atoms": ["C", "N", "C", "C", "O", "C", "C", "C", "C", "C", "C", "C", "C", "H", "H", "H", "H", "H", "H", "H", "H", "H", "H", "H", "H", "H", "H", "H"],
 "forces": [[0.04, -0.03, -0.01], [0.0, 0.12, -0.05], [-0.04, 0.04, -0.01], [1.14, 3.25, 0.43], [0.02, 0.04, 0.08], [-0.01, 0.09, 0.0], [-0.03, 0.0, 0.03], [0.02, -0.01, 0.01], [0.01, -0.01, -0.02], [-0.03, 0.03, -0.01], [0.02, -0.01, 0.0], [-0.04, 0.01, 0.01], [-0.01, -0.01, 0.01], [-0.01, 0.01, 0.01], [-0.01, 0.0, 0.01], [-0.01, 0.01, -0.01], [-0.01, -0.02, -0.02], [0.03, -0.01, 0.0], [0.01, -0.02, 0.01], [-1.16, -3.45, -0.46], [0.01, -0.02, 0.02], [0.0, 0.0, 0.0], [0.0, -0.01, -0.02], [0.0, 0.01, 0.0], [0.0, -0.01, 0.01], [0.01, 0.0, -0.01], [0.02, -0.01, 0.01], [0.01, 0.01, -0.02]],
 "positions": [[-3.54, 0.46, -0.7], [-2.11, 0.21, -0.54], [-1.55, -0.39, -1.75], [-1.89, -0.68, 0.56], [-2.19, -0.16, 1.84], [-0.81, -0.42, 1.52], [0.09, 0.78, 1.42], [1.39, 0.45, 0.76], [1.66, 0.85, -0.55], [2.85, 0.5, -1.18], [3.8, -0.25, -0.5], [3.55, -0.66, 0.81], [2.36, -0.31, 1.43], [-4.1, -0.46, -0.94], [-3.93, 0.88, 0.23], [-3.69, 1.17, -1.5], [-2.05, -1.33, -2.01], [-0.49, -0.57, -1.62], [-1.69, 0.31, -2.58], [-2.2, -1.62, 0.42], [-0.4, -1.28, 2.04], [-0.44, 1.56, 0.87], [0.26, 1.15, 2.44], [0.92, 1.44, -1.07], [3.04, 0.83, -2.19], [4.72, -0.53, -0.99], [4.29, -1.24, 1.34], [2.17, -0.62, 2.45]]}

**CSC[C@@H](F)[SiH3]**

Energy above the relaxed shape: 0.49 eV

{"atoms": ["C", "S", "C", "C", "F", "Si", "H", "H", "H", "H", "H", "H", "H", "H", "H"],
 "forces": [[0.7, -2.6, 0.58], [0.38, -1.78, 2.08], [-1.04, 2.86, -2.02], [1.69, -1.09, 2.02], [-0.65, 0.33, 0.45], [-1.55, -0.85, 0.47], [-0.03, 1.11, -1.26], [0.22, 1.17, 0.37], [-0.44, 0.21, -0.26], [0.08, -0.45, -0.46], [0.2, 0.0, 0.12], [-0.52, 0.37, -1.11], [-0.02, 0.41, -0.58], [0.68, -0.2, -0.47], [0.29, 0.5, 0.07]],
 "positions": [[-0.97, -1.53, 1.24], [0.08, -1.67, -0.26], [-0.5, -0.34, -1.13], [-0.14, 1.07, -0.69], [-0.9, 1.38, 0.44], [1.71, 1.24, -0.02], [-0.81, -2.44, 1.91], [-0.72, -0.7, 1.84], [-2.01, -1.54, 0.97], [-0.04, -0.38, -2.11], [-1.59, -0.4, -1.31], [-0.3, 1.86, -1.37], [1.81, 0.59, 1.34], [2.54, 0.55, -0.96], [1.94, 2.66, 0.03]]}

**OC[C@@H](CF)CC1CCC1**

Energy above the relaxed shape: 11.06 eV

{"atoms": ["O", "C", "C", "C", "F", "C", "C", "C", "C", "C", "H", "H", "H", "H", "H", "H", "H", "H", "H", "H", "H", "H", "H", "H", "H"],
 "forces": [[11.54, 5.5, -5.04], [-9.91, -8.58, 1.17], [-18.93, 11.84, 6.19], [-2.15, -5.98, -1.06], [2.04, 3.17, -0.03], [8.66, -3.86, -2.68], [-19.36, 17.92, -3.37], [20.34, -17.72, 3.97], [1.33, 0.43, -0.68], [7.02, -1.74, -4.99], [-0.62, -0.08, -0.12], [0.56, 1.25, 1.22], [-0.08, 2.43, 0.26], [12.59, -10.71, -1.59], [1.93, 0.06, 0.4], [-0.34, 0.92, -0.87], [-3.26, 2.7, 0.17], [-0.43, 0.94, 2.6], [0.21, -1.5, -1.22], [-0.86, 0.9, 1.94], [-3.21, 0.75, -1.27], [-0.08, 0.19, 0.92], [-0.07, -0.33, -0.06], [-6.68, 2.1, 3.35], [-0.22, -0.63, 0.78]],
 "positions": [[1.7, 2.0, -2.44], [0.59, 1.75, -2.07], [0.78, 0.91, -0.85], [0.69, 2.07, 0.4], [1.64, 2.91, 0.13], [-0.84, 0.05, -0.55], [-0.6, -0.8, 0.72], [0.29, -1.52, 1.02], [-0.68, -2.6, 1.72], [-1.76, -1.83, 0.96], [2.28, 2.5, -1.84], [0.19, 0.92, -2.88], [-0.36, 2.24, -2.07], [1.42, 0.37, -0.99], [-0.4, 2.43, 0.28], [0.87, 1.55, 1.39], [-1.71, 0.53, -0.57], [-0.78, -0.61, -1.59], [-0.78, 0.05, 1.57], [0.7, -2.1, 0.02], [1.43, -1.41, 1.57], [-0.73, -2.43, 2.77], [-0.5, -3.64, 1.51], [-2.58, -1.59, 1.33], [-1.89, -2.17, -0.09]]}

**NC(=O)CC(=S)c1ccc(F)cc1**

Energy above the relaxed shape: 1.85 eV

{"atoms": ["N", "C", "O", "C", "C", "S", "C", "C", "C", "C", "F", "C", "C", "H", "H", "H", "H", "H", "H", "H", "H"],
 "forces": [[-0.89, -3.33, -4.31], [3.17, 2.43, -1.98], [-3.03, -1.77, 3.57], [2.43, 0.42, 0.08], [-1.42, 0.63, 2.0], [-0.04, -0.04, -0.17], [3.84, -1.99, -2.03], [-2.72, -2.59, 4.2], [5.49, -2.62, -2.51], [-2.56, 0.71, 0.46], [0.52, -0.01, -0.32], [3.52, -3.01, -0.31], [-1.22, 5.55, -3.51], [-1.21, -1.42, 1.78], [2.27, 3.76, 0.75], [-0.14, -0.05, -1.02], [-2.52, -0.07, 0.59], [-1.45, 3.67, -1.64], [-1.19, -0.12, 1.47], [-0.67, 1.84, -0.68], [-2.2, -1.98, 3.58]],
 "positions": [[-1.36, 3.01, 1.24], [-1.12, 2.38, 0.02], [-0.36, 2.89, -0.9], [-1.79, 1.03, -0.18], [-1.14, -0.06, 0.64], [-1.76, -0.34, 2.16], [-0.01, -0.74, 0.19], [0.73, -0.21, -0.96], [1.76, -0.85, -1.47], [2.26, -2.04, -0.88], [3.27, -2.7, -1.4], [1.54, -2.62, 0.18], [0.51, -2.02, 0.75], [-1.78, 2.51, 1.95], [-0.91, 3.79, 1.46], [-1.71, 0.79, -1.21], [-2.76, 1.15, 0.13], [0.46, 0.63, -1.42], [2.36, -0.52, -2.39], [1.92, -3.64, 0.57], [0.0, -2.36, 1.51]]}

**CC(=O)CC(=N)OCC(N)=O**

Energy above the relaxed shape: 2.55 eV

{"atoms": ["C", "C", "O", "C", "C", "N", "O", "C", "C", "N", "O", "H", "H", "H", "H", "H", "H", "H", "H", "H", "H"],
 "forces": [[4.98, -1.1, -0.29], [-1.5, 1.16, 2.22], [-1.13, -1.5, -1.65], [2.51, -0.02, 2.53], [-2.17, -7.68, 2.16], [1.09, 4.72, -5.42], [0.46, -0.13, -2.59], [-0.82, 0.84, 6.05], [0.36, 3.95, -2.82], [1.56, -2.81, -1.97], [-0.53, -3.18, 0.04], [-3.5, 0.99, -0.27], [-0.12, 0.19, 0.66], [0.05, 0.4, -0.2], [0.45, 0.33, -0.37], [-0.8, 0.5, -1.61], [-0.12, 0.71, 2.48], [1.09, -0.15, -0.07], [0.03, 0.31, -1.7], [-2.33, -0.43, 0.38], [0.44, 2.89, 2.45]],
 "positions": [[0.1, -3.16, -1.12], [0.3, -1.68, -0.82], [1.25, -1.16, -0.23], [-1.04, -0.85, -1.04], [-0.78, 0.59, -0.48], [-0.68, 1.58, -1.14], [-0.84, 0.53, 0.9], [-0.63, 1.8, 1.38], [0.8, 2.2, 1.8], [1.79, 1.39, 1.36], [1.0, 3.39, 2.2], [1.29, -3.63, -1.01], [-0.2, -3.35, -2.16], [-0.54, -3.68, -0.39], [-1.85, -1.37, -0.5], [-1.15, -0.93, -2.08], [-0.67, 1.34, -2.19], [-1.29, 2.57, 0.92], [-1.02, 1.71, 2.48], [2.8, 1.73, 1.33], [1.58, 0.5, 0.68]]}